**Bond dissociation enthalpies, calculated (gas phase, 298.15 K, from a machine-learned potential, ±2 kJ/mol)**

**CN(C)N1C=CNC=C1**

bond,radicals formed,bond dissociation enthalpy (kJ/mol)
C-H,CN(C)N1C=[C]NC=C1 + [H],420
C-H,CN(C)N1[C]=CNC=C1 + [H],405
C-H,[CH2]N(C)N1C=CNC=C1 + [H],393
N-H,CN(C)N1C=C[N]C=C1 + [H],268
C-N,[CH3] + C[N]N1C=CNC=C1,251
N-N,C[N]C + C1=CNC=C[N]1,107

**COCSC[N+](=O)[O-]**

bond,radicals formed,bond dissociation enthalpy (kJ/mol)
C-H,[CH2]OCSC[N+](=O)[O-] + [H],408
C-H,CO[CH]SC[N+](=O)[O-] + [H],390
C-H,COCS[CH][N+](=O)[O-] + [H],387
C-O,[CH3] + [O]CSC[N+](=O)[O-],355
C-O,C[O] + [CH2]SC[N+](=O)[O-],341
C-S,[CH2]OC + O=[N+]([O-])C[S],310
C-S,COC[S] + [CH2][N+](=O)[O-],305
C-N,[CH2]SCOC + O=[N+][O-],221

**COC(=O)c1ccccc1**

bond,radicals formed,bond dissociation enthalpy (kJ/mol)
C-H,COC(=O)c1[c]cccc1 + [H],476
C-H,COC(=O)c1c[c]ccc1 + [H],473
C-H,COC(=O)c1cc[c]cc1 + [H],472
C-C,CO[C]=O + [c]1ccccc1,451
C-O,C[O] + O=[C]c1ccccc1,421
C-H,[CH2]OC(=O)c1ccccc1 + [H],415
C-O,[CH3] + [O]C(=O)c1ccccc1,366

**OCCc1ncns1**

bond,radicals formed,bond dissociation enthalpy (kJ/mol)
C-H,OCCc1n[c]ns1 + [H],476
C-C,[CH2]CO + [c]1ncns1,453
O-H,[O]CCc1ncns1 + [H],451
C-O,[OH] + [CH2]Cc1ncns1,407
C-H,O[CH]Cc1ncns1 + [H],396
C-H,OC[CH]c1ncns1 + [H],375
C-C,[CH2]O + [CH2]c1ncns1,326

**COC(CC(N)=O)=NCOC(C)=O**

bond,radicals formed,bond dissociation enthalpy (kJ/mol)
N-H,COC(CC([NH])=O)=NCOC(C)=O + [H],478
C-N,COC(C[C]=O)=NCOC(C)=O + [NH2],422
C-H,[CH2]OC(CC(N)=O)=NCOC(C)=O + [H],421
C-O,COC(CC(N)=O)=NC[O] + C[C]=O,417
C-H,[CH2]C(=O)OCN=C(CC(N)=O)OC + [H],413
C-H,COC([CH]C(N)=O)=NCOC(C)=O + [H],408
C-O,C[O] + CC(=O)OCN=[C]CC(N)=O,407
C-C,COC(CC(N)=O)=NCO[C]=O + [CH3],402
C-C,CO[C]=NCOC(C)=O + [CH2]C(N)=O,396
C-H,COC(CC(N)=O)=N[CH]OC(C)=O + [H],381
C-N,COC(=[N])CC(N)=O + [CH2]OC(C)=O,355
C-C,[CH2]C(=NCOC(C)=O)OC + N[C]=O,351
C-O,[CH2]N=C(CC(N)=O)OC + CC([O])=O,344
C-O,[CH3] + CC(=O)OCN=C([O])CC(N)=O,311

**CNc1cc[nH]n1**

bond,radicals formed,bond dissociation enthalpy (kJ/mol)
C-H,CNc1[c]c[nH]n1 + [H],505
C-H,CNc1c[c][nH]n1 + [H],497
C-N,C[NH] + [c]1cc[nH]n1,441
C-H,[CH2]Nc1cc[nH]n1 + [H],385
N-H,CNC1=N[N]C=C1 + [H],382
N-H,C[N]c1cc[nH]n1 + [H],368
C-N,[CH3] + [NH]c1cc[nH]n1,301